# Bond lengths and angles, computed (gas phase, atoms numbered as in the SMILES, hydrogens last)

## C=Cc1cscc1C(=O)OC

{"bond": "C1=C2", "length_angstrom": 1.336}
{"bond": "C2-C3", "length_angstrom": 1.468}
{"bond": "C3:C4", "length_angstrom": 1.371}
{"bond": "C4:S5", "length_angstrom": 1.709}
{"bond": "S5:C6", "length_angstrom": 1.699}
{"bond": "C6:C7", "length_angstrom": 1.372}
{"bond": "C7-C8", "length_angstrom": 1.476}
{"bond": "C8=O9", "length_angstrom": 1.207}
{"bond": "C8-O10", "length_angstrom": 1.345}
{"bond": "O10-C11", "length_angstrom": 1.431}
{"bond": "C7:C3", "length_angstrom": 1.437}

{"angle": "C1-C2-C3", "value_degrees": 123.5}
{"angle": "C2-C3-C4", "value_degrees": 123.6}
{"angle": "C2-C3-C7", "value_degrees": 125.7}
{"angle": "C4-C3-C7", "value_degrees": 110.7}
{"angle": "C3-C4-S5", "value_degrees": 112.7}
{"angle": "C4-S5-C6", "value_degrees": 92.1}
{"angle": "S5-C6-C7", "value_degrees": 111.8}
{"angle": "C6-C7-C8", "value_degrees": 122.6}
{"angle": "C6-C7-C3", "value_degrees": 112.7}
{"angle": "C8-C7-C3", "value_degrees": 124.7}
{"angle": "C7-C8-O9", "value_degrees": 125.4}
{"angle": "C7-C8-O10", "value_degrees": 111.7}
{"angle": "O9-C8-O10", "value_degrees": 122.9}
{"angle": "C8-O10-C11", "value_degrees": 114.2}

## C=Cc1cscc1C(N)=O

{"bond": "C1=C2", "length_angstrom": 1.336}
{"bond": "C2-C3", "length_angstrom": 1.470}
{"bond": "C3:C4", "length_angstrom": 1.371}
{"bond": "C4:S5", "length_angstrom": 1.708}
{"bond": "S5:C6", "length_angstrom": 1.700}
{"bond": "C6:C7", "length_angstrom": 1.369}
{"bond": "C7-C8", "length_angstrom": 1.489}
{"bond": "C8-N9", "length_angstrom": 1.364}
{"bond": "C8=O10", "length_angstrom": 1.217}
{"bond": "C7:C3", "length_angstrom": 1.437}

{"angle": "C1-C2-C3", "value_degrees": 123.8}
{"angle": "C2-C3-C4", "value_degrees": 122.5}
{"angle": "C2-C3-C7", "value_degrees": 126.3}
{"angle": "C4-C3-C7", "value_degrees": 111.2}
{"angle": "C3-C4-S5", "value_degrees": 112.4}
{"angle": "C4-S5-C6", "value_degrees": 92.0}
{"angle": "S5-C6-C7", "value_degrees": 112.1}
{"angle": "C6-C7-C8", "value_degrees": 118.9}
{"angle": "C6-C7-C3", "value_degrees": 112.3}
{"angle": "C8-C7-C3", "value_degrees": 128.7}
{"angle": "C7-C8-N9", "value_degrees": 116.2}
{"angle": "C7-C8-O10", "value_degrees": 121.7}
{"angle": "N9-C8-O10", "value_degrees": 122.1}

## C=Cc1cscc1C1CC1

{"bond": "C1=C2", "length_angstrom": 1.338}
{"bond": "C2-C3", "length_angstrom": 1.461}
{"bond": "C3:C4", "length_angstrom": 1.373}
{"bond": "C4:S5", "length_angstrom": 1.704}
{"bond": "S5:C6", "length_angstrom": 1.710}
{"bond": "C6:C7", "length_angstrom": 1.367}
{"bond": "C7-C8", "length_angstrom": 1.483}
{"bond": "C8-C9", "length_angstrom": 1.501}
{"bond": "C9-C10", "length_angstrom": 1.503}
{"bond": "C7:C3", "length_angstrom": 1.442}
{"bond": "C10-C8", "length_angstrom": 1.508}

{"angle": "C1-C2-C3", "value_degrees": 128.4}
{"angle": "C2-C3-C4", "value_degrees": 120.1}
{"angle": "C2-C3-C7", "value_degrees": 128.5}
{"angle": "C4-C3-C7", "value_degrees": 111.4}
{"angle": "C3-C4-S5", "value_degrees": 112.8}
{"angle": "C4-S5-C6", "value_degrees": 91.4}
{"angle": "S5-C6-C7", "value_degrees": 112.8}
{"angle": "C6-C7-C8", "value_degrees": 123.3}
{"angle": "C6-C7-C3", "value_degrees": 111.5}
{"angle": "C8-C7-C3", "value_degrees": 125.2}
{"angle": "C7-C8-C9", "value_degrees": 120.5}
{"angle": "C7-C8-C10", "value_degrees": 120.0}
{"angle": "C9-C8-C10", "value_degrees": 59.9}
{"angle": "C8-C9-C10", "value_degrees": 60.3}

## C=Cc1cscc1CN

{"bond": "C1=C2", "length_angstrom": 1.336}
{"bond": "C2-C3", "length_angstrom": 1.466}
{"bond": "C3:C4", "length_angstrom": 1.371}
{"bond": "C4:S5", "length_angstrom": 1.709}
{"bond": "S5:C6", "length_angstrom": 1.711}
{"bond": "C6:C7", "length_angstrom": 1.366}
{"bond": "C7-C8", "length_angstrom": 1.498}
{"bond": "C8-N9", "length_angstrom": 1.466}
{"bond": "C7:C3", "length_angstrom": 1.435}

{"angle": "C1-C2-C3", "value_degrees": 124.5}
{"angle": "C2-C3-C4", "value_degrees": 125.1}
{"angle": "C2-C3-C7", "value_degrees": 123.3}
{"angle": "C4-C3-C7", "value_degrees": 111.6}
{"angle": "C3-C4-S5", "value_degrees": 112.4}
{"angle": "C4-S5-C6", "value_degrees": 91.7}
{"angle": "S5-C6-C7", "value_degrees": 112.2}
{"angle": "C6-C7-C8", "value_degrees": 123.6}
{"angle": "C6-C7-C3", "value_degrees": 112.1}
{"angle": "C8-C7-C3", "value_degrees": 124.3}
{"angle": "C7-C8-N9", "value_degrees": 110.4}

## C=Cc1cscc1CO

{"bond": "C1=C2", "length_angstrom": 1.338}
{"bond": "C2-C3", "length_angstrom": 1.464}
{"bond": "C3:C4", "length_angstrom": 1.373}
{"bond": "C4:S5", "length_angstrom": 1.707}
{"bond": "S5:C6", "length_angstrom": 1.708}
{"bond": "C6:C7", "length_angstrom": 1.368}
{"bond": "C7-C8", "length_angstrom": 1.497}
{"bond": "C8-O9", "length_angstrom": 1.425}
{"bond": "C7:C3", "length_angstrom": 1.440}

{"angle": "C1-C2-C3", "value_degrees": 127.0}
{"angle": "C2-C3-C4", "value_degrees": 121.1}
{"angle": "C2-C3-C7", "value_degrees": 127.8}
{"angle": "C4-C3-C7", "value_degrees": 111.1}
{"angle": "C3-C4-S5", "value_degrees": 112.9}
{"angle": "C4-S5-C6", "value_degrees": 91.4}
{"angle": "S5-C6-C7", "value_degrees": 112.7}
{"angle": "C6-C7-C8", "value_degrees": 121.6}
{"angle": "C6-C7-C3", "value_degrees": 111.9}
{"angle": "C8-C7-C3", "value_degrees": 126.5}
{"angle": "C7-C8-O9", "value_degrees": 113.3}